Acidities of NCC=NCO (computed, gas phase, 298.15 K, machine-learned potential, ±0.4 kcal/mol)

ion formed	atom	deprotonation enthalpy (kcal/mol)
NCC=NC[O-]	O	363.3